A relaxed molecule: calculated positions (bohr); atoms in the order of the SMILES, hydrogens last

C1: at (-1.050, -3.817, 2.544)
S2: at (-2.176, -5.213, -0.397)
Si3: at (1.304, -5.633, -2.302)
O4: at (2.834, -2.987, -2.733)
C5: at (1.717, -0.808, -3.876)
C6: at (0.772, 1.001, -1.910)
C7: at (2.446, 2.049, -0.162)
C8: at (1.600, 3.667, 1.716)
C9: at (-0.961, 4.291, 1.891)
N10: at (-1.796, 6.015, 3.705)
C11: at (-2.641, 3.251, 0.144)
C12: at (-1.773, 1.625, -1.726)
H13: at (-2.592, -3.937, 3.891)
H14: at (-0.538, -1.850, 2.245)
H15: at (0.560, -4.866, 3.271)
H16: at (0.589, -6.816, -4.726)
H17: at (3.070, -7.200, -0.838)
H18: at (3.192, 0.057, -5.024)
H19: at (0.169, -1.352, -5.131)
H20: at (4.430, 1.567, -0.261)
H21: at (2.926, 4.470, 3.050)
H22: at (-0.705, 6.114, 5.256)
H23: at (-3.635, 5.854, 4.156)
H24: at (-4.630, 3.717, 0.255)
H25: at (-3.111, 0.802, -3.035)

Bonds of each atom but hydrogen, with their lengths:
C1: S2 3.445, H13 2.051, H14 2.054, H15 2.055
S2: C1 3.445, Si3 3.989
Si3: S2 3.989, O4 3.087, H16 2.790, H17 2.778
O4: Si3 3.087, C5 2.702
C5: O4 2.702, C6 2.834, H18 2.060, H19 2.066
C6: C5 2.834, C7 2.637, C12 2.627
C7: C6 2.637, C8 2.619, H20 2.044
C8: C7 2.619, C9 2.642, H21 2.045
C9: C8 2.642, N10 2.638, C11 2.637
N10: C9 2.638, H22 1.899, H23 1.900
C11: C9 2.637, C12 2.626, H24 2.046
C12: C6 2.627, C11 2.626, H25 2.045

Aromatic bonds: C6:C7, C6:C12, C7:C8, C8:C9, C9:C11, C11:C12

SMILES: CS[SiH2]OCc1ccc(N)cc1